## Bonds broken and formed, computed (isolated molecules, 298.15 K, bond dissociation enthalpies in kcal/mol, from a machine-learned potential, ±0.5 kcal/mol)

COC(=O)CC(O)S + O (water) -> OCC(O)S + COC=O (methyl formate): ΔH 17.5 kcal/mol
  broken: C-C in COC(=O)CC(O)S 93.9, O-H in O (water) 118.6
  formed: C-O in OCC(O)S 95.6, C-H in COC=O (methyl formate) 99.4

O=C(O)C1CCN(Br)C1 + Cl (hydrogen chloride) -> O=C(O)C1(Cl)CCN(Br)C1 + [H][H] (hydrogen): ΔH 18.2 kcal/mol
  broken: C-H in O=C(O)C1CCN(Br)C1 90.6, Cl-H in Cl (hydrogen chloride) 103.0
  formed: C-Cl in O=C(O)C1(Cl)CCN(Br)C1 71.3, H-H in [H][H] (hydrogen) 104.1